Calculated deprotonation enthalpies (isolated molecules, 298.15 K, from a machine-learned potential, ±0.6 kcal/mol)

**CC(=O)Nc1ncccc1NS(=O)(=O)c1n[nH]cc1[N+](=O)[O-]**

ion formed                                          atom  deprotonation enthalpy (kcal/mol)
CC(=O)Nc1ncccc1NS(=O)(=O)c1n[n-]cc1[N+](=O)[O-]     N     310.0
CC(=O)Nc1ncccc1[N-]S(=O)(=O)c1n[nH]cc1[N+](=O)[O-]  N     319.2
CC(=O)[N-]c1ncccc1NS(=O)(=O)c1n[nH]cc1[N+](=O)[O-]  N     333.2

**COc1ccc(OC)[nH]1**

ion formed        atom  deprotonation enthalpy (kcal/mol)
COc1ccc(OC)[n-]1  N     351.9

**CCC(O)(S)C(c1ncnc(C(N)=O)c1F)S(N)(=O)=O**

ion formed                                   atom  deprotonation enthalpy (kcal/mol)
CCC(O)(S)C(c1ncnc(C(N)=O)c1F)S([NH-])(=O)=O  N     328.2
CCC(O)([S-])C(c1ncnc(C(N)=O)c1F)S(N)(=O)=O   S     328.2
CCC([O-])(S)C(c1ncnc(C(N)=O)c1F)S(N)(=O)=O   O     334.5
CCC(O)(S)[C-](c1ncnc(C(N)=O)c1F)S(N)(=O)=O   C     335.3
CCC(O)(S)C(c1ncnc(C([NH-])=O)c1F)S(N)(=O)=O  N     342.4

**C#CCCC(C)P(=O)(O)O**

ion formed             atom  deprotonation enthalpy (kcal/mol)
C#CCCC(C)P(=O)([O-])O  O     328.1
[C-]#CCCC(C)P(=O)(O)O  C     350.6